Calculated positions (Å) and forces (eV/Å, ±0.009), distorted molecules. Atoms in the order of the SMILES, hydrogens last

**C=C[C@H](CC(C)=O)N/C=C/c1cccs1**

Energy above the relaxed shape: 10.224 eV

atom,x (Å),y (Å),z (Å),Fx (eV/Å),Fy (eV/Å),Fz (eV/Å)
C1,-0.519,-0.954,-3.916,-0.088,3.088,11.816
C2,-1.248,-0.805,-2.541,-1.294,-6.112,-13.868
C3,-0.487,-0.520,-1.486,-25.961,-18.689,12.648
C4,-0.409,-1.660,-0.454,4.035,-0.801,-5.160
C5,0.963,-2.338,-0.908,1.811,1.040,-0.274
C6,1.203,-3.766,-0.519,1.574,0.581,1.443
O7,1.860,-1.707,-1.494,-2.022,-0.707,0.961
N8,-1.760,0.325,-0.783,7.528,-2.854,5.223
C9,-1.369,1.177,0.211,2.753,1.335,3.440
C10,-0.117,1.340,0.931,-3.908,-2.115,-4.477
C11,0.142,2.281,1.948,0.860,-1.200,0.471
C12,1.378,2.423,2.514,-0.930,1.953,0.714
C13,1.368,3.431,3.560,9.844,-2.889,-0.569
C14,0.225,3.816,3.780,-10.266,5.340,4.591
S15,-1.031,3.137,2.841,-0.447,0.130,-0.547
H16,-1.029,-1.171,-4.675,-3.714,-1.821,-6.164
H17,0.354,-0.388,-3.864,1.693,0.328,-0.809
H18,-2.228,-1.466,-2.757,1.913,1.847,1.970
H19,0.044,-0.002,-1.635,23.462,21.324,-5.512
H20,-0.198,-1.420,0.504,-0.152,1.060,3.120
H21,-1.137,-2.397,-0.657,-1.190,-0.381,0.325
H22,2.316,-4.044,-0.637,-2.039,0.218,-0.448
H23,1.023,-3.837,0.580,-0.256,-0.158,-0.743
H24,0.446,-4.306,-1.054,0.074,-0.993,-0.173
H25,-2.404,0.723,-1.261,-5.027,2.671,-4.783
H26,-2.167,1.763,0.640,-0.488,0.310,-0.219
H27,0.627,0.699,0.463,0.719,0.477,0.687
H28,2.241,1.988,2.158,1.588,-1.002,-0.779
H29,2.301,3.756,4.173,-1.779,-0.659,-1.336
H30,-0.268,4.530,4.578,1.709,-1.319,-1.543

**CS(=O)(=O)c1cc(-c2cccs2)n[nH]1**

Energy above the relaxed shape: 0.404 eV

atom,x (Å),y (Å),z (Å),Fx (eV/Å),Fy (eV/Å),Fz (eV/Å)
C1,1.470,-3.365,1.194,-0.764,0.479,0.701
S2,2.456,-1.959,0.796,-1.308,-0.181,2.630
O3,2.933,-1.367,2.003,-0.178,0.183,0.043
O4,3.344,-2.412,-0.172,2.109,-0.585,-2.517
C5,1.350,-0.875,0.039,-0.190,0.228,-0.665
C6,0.425,0.020,0.510,0.662,-0.415,2.205
C7,-0.114,0.580,-0.616,-2.742,2.231,-0.770
C8,-1.176,1.613,-0.701,-0.191,-0.230,-0.083
C9,-1.789,2.296,0.324,0.120,-0.392,-0.205
C10,-2.815,3.182,-0.116,0.243,0.549,1.969
C11,-2.938,3.166,-1.442,-0.749,0.054,-2.087
S12,-1.903,2.030,-2.254,0.216,0.374,1.330
N13,0.338,0.094,-1.748,2.054,-1.651,0.191
N14,1.274,-0.823,-1.304,-1.267,1.032,-0.464
H15,2.103,-4.071,1.728,0.142,-0.037,-0.290
H16,0.666,-3.063,1.875,0.147,0.002,-0.174
H17,1.042,-3.750,0.277,0.119,-0.236,-0.061
H18,0.220,0.220,1.557,0.016,0.041,-0.409
H19,-1.570,2.139,1.366,0.234,-0.003,0.099
H20,-3.369,3.854,0.577,0.420,-0.699,-0.781
H21,-3.646,3.750,-2.023,0.244,-0.174,0.034
H22,1.856,-1.280,-1.952,0.660,-0.573,-0.694

**CC(C)(C)[C@H]1C(=O)NC(=O)[C@H]1c1ccc(Cl)cc1**

Energy above the relaxed shape: 0.612 eV

atom,x (Å),y (Å),z (Å),Fx (eV/Å),Fy (eV/Å),Fz (eV/Å)
C1,2.143,0.610,-0.863,1.075,0.828,1.203
C2,1.063,1.442,-0.112,0.985,-1.850,0.841
C3,1.702,2.735,0.335,0.513,0.600,-1.779
C4,-0.085,1.690,-1.041,-0.834,1.705,1.539
C5,0.676,0.622,1.209,1.671,1.072,-1.748
C6,-0.404,1.204,2.023,-1.657,0.094,1.136
O7,-0.819,2.333,2.113,0.285,0.053,-0.157
N8,-0.926,0.151,2.798,2.067,0.017,-2.552
C9,-0.407,-1.070,2.412,-0.826,-1.695,1.922
O10,-0.607,-2.113,3.023,0.323,1.114,-0.871
C11,0.370,-0.884,1.133,0.578,0.185,0.856
C12,-0.470,-1.413,0.031,-1.187,0.750,-0.880
C13,0.030,-2.307,-0.887,0.789,-1.742,-0.813
C14,-0.738,-2.868,-1.949,0.215,1.014,0.553
C15,-2.043,-2.399,-2.104,0.969,-0.875,-0.259
Cl16,-3.006,-3.036,-3.414,0.126,0.319,0.439
C17,-2.544,-1.486,-1.198,-2.886,1.000,-0.269
C18,-1.801,-0.975,-0.152,0.409,-0.307,0.301
H19,1.762,-0.326,-1.227,-0.195,-0.376,-0.252
H20,3.031,0.392,-0.171,-1.142,0.313,-0.954
H21,2.509,1.222,-1.706,-0.067,-0.390,0.270
H22,1.013,3.334,0.868,-0.703,0.712,0.523
H23,2.060,3.313,-0.569,-0.412,-0.556,0.895
H24,2.560,2.568,0.952,0.576,-0.213,0.425
H25,-0.480,0.815,-1.450,-0.575,-1.349,-0.652
H26,-0.895,2.230,-0.485,0.544,-0.398,-0.598
H27,0.252,2.329,-1.829,0.151,0.441,-0.618
H28,1.564,0.777,1.876,-0.436,-0.457,-0.448
H29,-1.522,0.306,3.537,-1.465,0.170,1.811
H30,1.280,-1.475,1.196,0.047,-0.018,0.011
H31,1.062,-2.693,-0.751,-0.751,0.388,-0.152
H32,-0.304,-3.567,-2.662,-0.117,0.151,0.334
H33,-3.633,-1.157,-1.336,1.776,-0.448,0.269
H34,-2.262,-0.268,0.544,0.151,-0.249,-0.330

**Fc1ccc([C@H]2CCC=C2[C@@H]2CO2)cc1**

Energy above the relaxed shape: 2.372 eV

atom,x (Å),y (Å),z (Å),Fx (eV/Å),Fy (eV/Å),Fz (eV/Å)
F1,3.678,-3.011,0.910,0.307,-0.422,-0.187
C2,2.586,-2.241,0.832,0.908,1.404,-0.526
C3,2.695,-1.074,0.009,-4.481,-0.950,2.682
C4,1.557,-0.221,0.003,0.956,-3.109,1.779
C5,0.401,-0.519,0.787,1.633,-1.442,-0.089
C6,-0.757,0.346,0.704,-3.135,-0.233,2.006
C7,-0.526,1.754,1.282,-0.453,-2.294,4.096
C8,-1.399,2.630,0.579,-1.670,4.676,-1.585
C9,-1.681,2.023,-0.722,1.438,-5.753,-0.059
C10,-1.363,0.628,-0.639,0.155,6.238,2.874
C11,-1.434,-0.395,-1.532,1.800,3.827,-7.355
C12,-0.605,-0.285,-2.808,-2.225,-3.783,-0.575
O13,-1.972,0.046,-2.918,0.249,-0.080,1.604
C14,0.367,-1.651,1.612,1.848,-1.112,-1.036
C15,1.530,-2.546,1.628,-2.923,1.740,0.075
H16,3.551,-0.944,-0.514,2.328,0.648,-1.579
H17,1.570,0.639,-0.552,-0.015,1.980,-1.396
H18,-1.610,-0.225,1.318,1.493,1.254,-0.938
H19,0.471,2.043,1.214,1.828,0.301,-0.587
H20,-0.714,1.806,2.421,0.189,-0.366,-1.600
H21,-2.360,2.869,1.044,0.015,-0.296,0.403
H22,-0.943,3.650,0.461,-0.299,-0.671,0.028
H23,-2.066,2.366,-1.629,-0.764,1.051,-0.892
H24,-1.733,-1.288,-1.338,-1.815,-5.438,1.561
H25,-0.429,-1.242,-3.397,0.207,1.005,1.065
H26,0.088,0.442,-3.029,1.395,1.883,0.151
H27,-0.558,-1.964,2.119,0.602,0.381,-0.088
H28,1.450,-3.419,2.237,0.429,-0.439,0.167

**N#C/C=C\[C@H]1C[C@H]1N**

Energy above the relaxed shape: 7.089 eV

atom,x (Å),y (Å),z (Å),Fx (eV/Å),Fy (eV/Å),Fz (eV/Å)
N1,-3.247,1.983,0.743,7.362,-1.572,5.423
C2,-2.188,1.690,1.455,-11.220,3.149,-7.379
C3,-1.068,1.061,1.742,3.185,-1.274,2.852
C4,-0.145,0.547,0.929,3.043,-1.282,6.551
C5,-0.229,0.305,-0.315,-0.502,-0.900,-12.033
C6,1.148,0.223,-1.223,3.596,6.470,2.313
C7,0.543,-0.968,-1.088,-9.607,7.935,-11.130
N8,0.882,-1.708,-0.273,14.711,-11.504,9.626
H9,-0.841,0.823,2.746,-0.005,0.452,1.281
H10,0.817,0.040,1.353,-1.891,1.107,-0.052
H11,-1.077,0.491,-0.995,0.322,0.647,0.938
H12,2.135,0.619,-0.619,-2.574,-1.642,-1.335
H13,1.033,0.819,-2.074,-0.186,0.419,-1.341
H14,0.052,-1.391,-1.999,-0.616,1.038,0.142
H15,1.917,-2.098,-0.754,-2.871,0.367,2.579
H16,0.495,-2.430,0.158,-2.748,-3.409,1.564

**COCC(=O)/C=C\[C@H](O)S**

Energy above the relaxed shape: 3.121 eV

atom,x (Å),y (Å),z (Å),Fx (eV/Å),Fy (eV/Å),Fz (eV/Å)
C1,2.187,1.694,-1.095,5.705,0.189,-0.897
O2,0.958,2.187,-1.452,-0.701,-1.356,0.146
C3,0.221,1.114,-1.893,4.924,-5.311,-0.583
C4,-0.153,0.046,-0.910,-1.048,-2.952,2.745
O5,-0.337,-1.205,-1.101,0.726,3.812,-1.311
C6,-0.400,0.598,0.428,0.702,1.877,-2.976
C7,-0.740,0.031,1.509,-1.114,-7.496,2.573
C8,-0.944,-1.586,1.808,1.186,0.454,0.661
O9,-0.093,-2.452,1.118,-2.289,1.463,-3.565
S10,-2.864,-1.813,1.652,1.459,-0.867,0.587
H11,2.768,2.618,-0.726,-0.628,-1.650,-0.556
H12,2.399,0.845,-0.368,-1.599,1.037,-0.214
H13,2.839,1.189,-2.044,-1.856,1.681,1.859
H14,0.711,0.377,-2.682,-0.114,2.044,0.810
H15,-0.622,1.334,-2.290,-5.562,2.337,-2.712
H16,-0.351,1.646,0.490,0.337,1.347,-0.183
H17,-0.891,0.366,2.457,-0.438,2.322,2.081
H18,-0.598,-1.868,2.857,-1.181,1.234,-0.816
H19,-0.361,-2.157,0.088,1.400,-1.144,2.914
H20,-2.911,-3.015,2.343,0.090,0.977,-0.563